# Calculated bonds broken and formed (isolated molecules, 298.15 K, bond dissociation enthalpies in kJ/mol, machine-learned potential, ±1.9 kJ/mol)

C=CCC#CC + chlorine, ClCl → hydrogen chloride, Cl + CC#CCC=CCl; broken H-C in C=CCC#CC 468.6, Cl-Cl in chlorine, ClCl 242.0; formed H-Cl in hydrogen chloride, Cl 431.1, C-Cl in CC#CCC=CCl 399.6; ΔH 710.6 - 830.7 = -120.1 kJ/mol

C=CCC(C)(C)C + methane, C → 1-butene, C=CCC + isobutane, CC(C)C; broken C-C in C=CCC(C)(C)C 301.6, C-H in methane, C 438.0; formed C-C in 1-butene, C=CCC 313.6, C-H in isobutane, CC(C)C 404.9; ΔH 739.6 - 718.5 = 21.1 kJ/mol